Bonds broken and formed, calculated (isolated molecules, 298.15 K, bond dissociation enthalpies in kJ/mol, machine-learned potential, ±2 kJ/mol)

CC(C)c1ncccc1CO + Cl (hydrogen chloride) -> CCl (chloromethane) + CCc1ncccc1CO: ΔH 36.2 kJ/mol
  broken: C-C in CC(C)c1ncccc1CO 321.1, Cl-H in Cl (hydrogen chloride) 431.1
  formed: C-Cl in CCl (chloromethane) 349.7, C-H in CCc1ncccc1CO 366.3

CC(C)c1ncccc1Cl + BrBr (bromine) -> Br (hydrogen bromide) + CC(C)c1nc(Br)ccc1Cl: ΔH -47.4 kJ/mol
  broken: H-C in CC(C)c1ncccc1Cl 449.7, Br-Br in BrBr (bromine) 192.5
  formed: H-Br in Br (hydrogen bromide) 364.7, C-Br in CC(C)c1nc(Br)ccc1Cl 324.9